## Computed reaction enthalpies from bond strengths (gas phase, 298.15 K, bond dissociation enthalpies in kJ/mol, machine-learned potential, ±2 kJ/mol)

O=C(CS)CC1CC1 + ClCl -> ClC1CC1 + O=C(CS)CCl
Broken: C-C in O=C(CS)CC1CC1 388.3, Cl-Cl in ClCl 242.0
Formed: C-Cl in ClC1CC1 383.8, C-Cl in O=C(CS)CCl 317.0
ΔH = 630.3 - 700.8 = -70.5 kJ/mol

O=C(CS)CCl + OO -> OCS + O=C(O)CCl
Broken: C-C in O=C(CS)CCl 321.8, O-O in OO 209.5
Formed: C-O in OCS 372.7, C-O in O=C(O)CCl 449.1
ΔH = 531.3 - 821.8 = -290.5 kJ/mol